## Geometry and vibrations, calculated (gas phase, Å, at the energy minimum)

### O/N=C\[C@]1(COc2ccccc2)CC[C@H]2NCN[C@H]21, C14H19N3O2

38
O/N=C\[C@]1(COc2ccccc2)CC[C@H]2NCN[C@H]21
O 0.768 2.355 2.459
N -0.602 2.456 2.160
C -0.895 1.948 1.027
C 0.002 1.280 0.009
C 0.617 0.016 0.581
O -0.458 -0.876 0.860
C -0.141 -2.089 1.388
C 1.160 -2.523 1.626
C 1.368 -3.793 2.165
C 0.300 -4.624 2.465
C -0.999 -4.178 2.224
C -1.221 -2.920 1.690
C 1.062 2.262 -0.523
C 0.252 3.189 -1.430
C -0.711 2.254 -2.162
N -0.164 1.777 -3.444
C -0.484 0.365 -3.465
N -0.266 -0.073 -2.084
C -0.841 0.987 -1.257
H 0.809 2.754 3.331
H -1.956 2.025 0.812
H 1.173 0.231 1.494
H 1.278 -0.422 -0.169
H 2.007 -1.894 1.400
H 2.380 -4.126 2.347
H 0.472 -5.606 2.882
H -1.842 -4.814 2.456
H -2.222 -2.558 1.500
H 1.784 1.690 -1.111
H 1.594 2.782 0.267
H 0.861 3.764 -2.128
H -0.306 3.901 -0.820
H -1.681 2.715 -2.344
H 0.846 1.857 -3.399
H 0.158 -0.175 -4.157
H -1.528 0.247 -3.781
H -0.695 -0.966 -1.878
H -1.881 0.780 -0.990

Frequencies (harmonic, cm-1): 22, 37, 66, 78, 87, 105, 133, 161, 213, 239, 241, 254, 305, 312, 332, 404, 415, 420, 461, 484, 516, 523, 563, 581, 622, 644, 671, 703, 718, 763, 766, 808, 824, 832, 855, 878, 886, 894, 899, 920, 937, 939, 969, 977, 985, 996, 1008, 1013, 1034, 1043, 1053, 1070, 1101, 1102, 1110, 1132, 1140, 1170, 1179, 1193, 1210, 1227, 1241, 1262, 1270, 1281, 1296, 1322, 1327, 1333, 1340, 1352, 1358, 1361, 1364, 1386, 1407, 1417, 1428, 1480, 1491, 1495, 1505, 1512, 1534, 1536, 1637, 1652, 1703, 2983, 3018, 3042, 3046, 3054, 3076, 3104, 3107, 3108, 3148, 3155, 3182, 3189, 3202, 3210, 3221, 3496, 3532, 3842
Zero-point energy: 203.3 kcal/mol
Entropy at 298.15 K (vibrations below 60 cm^-1 counted as 60): 541.7 J/(mol K)
Rotational constants (GHz): 0.625, 0.237, 0.194

### CC(=O)NN1CCC(C(N)=O)CC1, C8H15N3O2

28
CC(=O)NN1CCC(C(N)=O)CC1
C -2.086 -1.379 2.665
C -0.650 -1.534 3.086
O -0.303 -2.136 4.084
N 0.283 -0.932 2.287
N -0.028 -0.388 1.042
C 0.506 0.968 0.949
C 0.119 1.599 -0.377
C 0.611 0.750 -1.548
C 0.109 1.333 -2.855
N 1.067 1.706 -3.743
O -1.078 1.459 -3.089
C 0.092 -0.678 -1.385
C 0.481 -1.240 -0.029
H -2.260 -1.888 1.718
H -2.710 -1.812 3.439
H -2.335 -0.331 2.514
H 1.252 -1.132 2.507
H 0.102 1.539 1.782
H 1.604 0.955 1.053
H -0.966 1.681 -0.444
H 0.534 2.606 -0.433
H 1.706 0.735 -1.543
H 0.779 2.082 -4.628
H 2.042 1.583 -3.553
H -0.994 -0.661 -1.479
H 0.487 -1.323 -2.171
H 1.579 -1.329 0.043
H 0.059 -2.235 0.110

Frequencies (harmonic, cm-1): 20, 28, 48, 69, 126, 136, 138, 177, 231, 246, 277, 335, 400, 412, 442, 488, 506, 510, 546, 589, 593, 620, 665, 765, 815, 824, 854, 884, 949, 956, 1015, 1027, 1043, 1059, 1062, 1088, 1126, 1152, 1174, 1185, 1208, 1258, 1296, 1302, 1323, 1330, 1351, 1372, 1381, 1382, 1408, 1415, 1438, 1468, 1482, 1484, 1493, 1500, 1501, 1517, 1627, 1760, 1766, 2923, 2929, 3016, 3051, 3052, 3062, 3092, 3102, 3105, 3109, 3134, 3175, 3506, 3609, 3754
Zero-point energy: 150.5 kcal/mol
Entropy at 298.15 K (vibrations below 60 cm^-1 counted as 60): 490.6 J/(mol K)
Rotational constants (GHz): 2.316, 0.336, 0.331

### C=C[C@H](CO)OC/C=C/CC(=O)O, C9H14O4

27
C=C[C@H](CO)OC/C=C/CC(=O)O
C -0.723 -1.263 -3.637
C -0.679 -0.297 -2.722
C -1.561 -0.256 -1.514
C -2.476 0.954 -1.523
O -3.284 0.994 -0.368
O -0.798 -0.131 -0.318
C -0.144 -1.326 0.048
C 0.714 -1.101 1.248
C 0.896 0.076 1.841
C 1.783 0.255 3.039
C 2.959 1.146 2.736
O 4.117 0.838 2.832
O 2.564 2.373 2.332
H -0.085 -1.247 -4.509
H -1.407 -2.096 -3.536
H 0.016 0.529 -2.826
H -2.173 -1.164 -1.462
H -3.140 0.904 -2.384
H -1.863 1.858 -1.609
H -2.689 0.877 0.377
H -0.888 -2.105 0.261
H 0.474 -1.691 -0.780
H 1.214 -1.984 1.631
H 0.405 0.957 1.450
H 1.223 0.725 3.850
H 2.174 -0.696 3.387
H 3.371 2.872 2.155

Frequencies (harmonic, cm-1): 17, 27, 37, 61, 70, 97, 117, 139, 209, 226, 235, 297, 310, 332, 395, 435, 441, 480, 536, 566, 607, 650, 697, 722, 770, 882, 886, 941, 953, 955, 993, 1001, 1022, 1046, 1078, 1094, 1104, 1120, 1154, 1176, 1187, 1236, 1245, 1272, 1290, 1297, 1317, 1326, 1352, 1358, 1378, 1387, 1434, 1440, 1466, 1474, 1506, 1515, 1693, 1732, 1821, 2980, 3002, 3015, 3016, 3050, 3116, 3136, 3142, 3152, 3157, 3197, 3238, 3773, 3809
Zero-point energy: 140.7 kcal/mol
Entropy at 298.15 K (vibrations below 60 cm^-1 counted as 60): 514.9 J/(mol K)
Rotational constants (GHz): 1.279, 0.299, 0.280

### OCCc1ccc(-c2cccs2)[nH]1, C10H11NOS

24
OCCc1ccc(-c2cccs2)[nH]1
O -1.933 -1.803 1.522
C -0.814 -2.438 2.144
C 0.220 -2.704 1.067
C 0.813 -1.462 0.492
C 2.125 -1.070 0.347
C 2.125 0.209 -0.268
C 0.810 0.564 -0.481
C 0.225 1.749 -1.073
C -1.013 1.898 -1.646
C -1.244 3.213 -2.133
C -0.178 4.041 -1.925
S 1.100 3.232 -1.120
N 0.028 -0.467 -0.024
H -2.569 -1.571 2.201
H -0.391 -1.792 2.917
H -1.126 -3.379 2.601
H -0.253 -3.304 0.286
H 1.026 -3.301 1.493
H 2.985 -1.648 0.638
H 2.983 0.795 -0.551
H -1.719 1.087 -1.745
H -2.152 3.526 -2.624
H -0.074 5.076 -2.201
H -0.972 -0.452 0.083

Frequencies (harmonic, cm-1): 27, 56, 81, 97, 149, 154, 255, 276, 288, 344, 356, 424, 478, 509, 573, 590, 632, 650, 671, 698, 705, 762, 783, 826, 847, 862, 875, 908, 912, 943, 1017, 1049, 1056, 1065, 1077, 1098, 1101, 1183, 1220, 1254, 1257, 1279, 1311, 1313, 1376, 1380, 1443, 1454, 1459, 1472, 1480, 1525, 1528, 1584, 1644, 3020, 3035, 3070, 3103, 3205, 3223, 3241, 3255, 3257, 3645, 3861
Zero-point energy: 120.5 kcal/mol
Entropy at 298.15 K (vibrations below 60 cm^-1 counted as 60): 458.3 J/(mol K)
Rotational constants (GHz): 1.557, 0.378, 0.318